# Enthalpies of homolysis (calculated, gas phase, 298.15 K, ±3 kJ/mol)

## CSc1ccc(C(=O)N(C2Cc3nnsc32)C(F)(F)F)cc1

bond  radicals formed                                    enthalpy of homolysis (kJ/mol)
C-S   [CH3] + O=C(c1ccc([S])cc1)N(C1Cc2nnsc21)C(F)(F)F   290
C-S   C[S] + O=C(c1cc[c]cc1)N(C1Cc2nnsc21)C(F)(F)F       365
C-C   CSc1cc[c]cc1 + O=[C]N(C1Cc2nnsc21)C(F)(F)F         420
C-N   CSc1ccc([C]=O)cc1 + FC(F)(F)[N]C1Cc2nnsc21         363
C-N   CSc1ccc(C(=O)[N]C(F)(F)F)cc1 + [CH]1Cc2nnsc21      345
C-N   CSc1ccc(C(=O)[N]C2Cc3nnsc32)cc1 + F[C](F)F         386
C-F   CSc1ccc(C(=O)N([C](F)F)C2Cc3nnsc32)cc1 + [F]       513
C-H   [CH2]Sc1ccc(C(=O)N(C2Cc3nnsc32)C(F)(F)F)cc1 + [H]  396
C-H   CSc1[c]cc(C(=O)N(C2Cc3nnsc32)C(F)(F)F)cc1 + [H]    471
C-H   CSc1c[c]c(C(=O)N(C2Cc3nnsc32)C(F)(F)F)cc1 + [H]    472
C-H   CSc1ccc(C(=O)N([C]2Cc3nnsc32)C(F)(F)F)cc1 + [H]    363
C-H   CSc1ccc(C(=O)N(C2[CH]c3nnsc32)C(F)(F)F)cc1 + [H]   405

## FC(F)C1CNCOC1

bond  radicals formed         enthalpy of homolysis (kJ/mol)
C-F   [F] + F[CH]C1CNCOC1     505
C-C   F[CH]F + [CH]1CNCOC1    400
C-H   F[C](F)C1CNCOC1 + [H]   423
C-H   FC(F)[C]1CNCOC1 + [H]   422
C-H   FC(F)C1[CH]NCOC1 + [H]  393
N-H   FC(F)C1C[N]COC1 + [H]   412
C-H   FC(F)C1CN[CH]OC1 + [H]  393
C-H   FC(F)C1[CH]OCNC1 + [H]  400